# Computed tautomeric equilibria (gas phase, 298.15 K, ±0.7 kcal/mol)

tautomer A,tautomer B,ΔH (A to B) (kcal/mol),ΔG (A to B) (kcal/mol)
C=C(O)Nc1cccc(S(=O)(=O)NCC#N)c1,CC(=O)Nc1cccc(S(=O)(=O)NCC#N)c1,-22.3,-23.5
CC(O)=Nc1cccc(S(=O)(=O)NCC#N)c1,CC(=O)Nc1cccc(S(=O)(=O)NCC#N)c1,-10.0,-10.2